Distorted molecules: calculated positions (Å) and forces (eV/Å, ±0.009); atoms in the order of the SMILES, hydrogens last

O=C[C@H](O)CC(=O)C[SiH3]:

Energy above the relaxed shape: 0.498 eV

atom x y z Fx Fy Fz
O1 -1.178 2.737 -1.335 0.021 -0.007 -0.017
C2 -0.377 2.767 -0.434 -0.044 0.018 0.069
C3 -0.446 1.839 0.770 -0.250 0.080 0.049
O4 0.751 1.870 1.510 0.093 -0.045 -0.026
C5 -0.849 0.439 0.338 0.791 0.217 -0.216
C6 0.291 -0.143 -0.564 -9.319 -5.500 2.520
O7 1.222 0.421 -0.831 7.696 4.594 -2.210
C8 -0.024 -1.589 -1.013 0.754 0.443 0.045
Si9 0.720 -2.839 0.192 -0.092 0.085 -0.116
H10 0.452 3.494 -0.410 0.011 0.014 -0.010
H11 -1.218 2.247 1.427 0.009 0.060 0.011
H12 1.436 1.530 0.922 0.013 0.064 0.096
H13 -1.010 -0.200 1.209 0.132 -0.044 -0.081
H14 -1.786 0.476 -0.219 0.117 -0.045 -0.137
H15 0.471 -1.723 -1.974 -0.028 -0.152 -0.086
H16 -1.089 -1.802 -1.115 0.034 0.267 0.049
H17 0.530 -4.194 -0.354 0.017 -0.022 0.024
H18 0.034 -2.734 1.493 0.014 -0.006 0.019
H19 2.154 -2.553 0.365 0.029 -0.017 0.016

Bond to hydrogen, length, relaxed length, force on H away from its neighbour:
C2–H10 1.103 1.103 0.017
C3–H11 1.093 1.093 0.023
O4–H12 0.965 0.965 -0.072
C5–H13 1.092 1.092 -0.058
C5–H14 1.091 1.091 -0.032
C8–H15 1.089 1.089 0.082
C8–H16 1.091 1.091 -0.090
Si9–H17 1.473 1.473 0.009
Si9–H18 1.475 1.475 0.010
Si9–H19 1.472 1.472 0.027

O=C1NC(=O)[C@H](c2ccccc2)[C@H]1CO:

Energy above the relaxed shape: 1.109 eV

atom x y z Fx Fy Fz
O1 0.610 3.824 -0.192 0.067 -0.001 0.073
C2 0.552 2.660 -0.506 -0.346 -0.071 -1.048
N3 0.844 2.150 -1.753 0.068 0.053 -0.070
C4 0.875 0.759 -1.807 -0.010 0.096 -0.065
O5 1.060 0.118 -2.807 -0.010 0.003 0.058
C6 0.682 0.258 -0.381 0.112 -0.013 0.238
C7 -0.171 -0.969 -0.251 -0.039 -0.032 0.020
C8 -1.335 -1.118 -1.006 0.035 0.006 0.025
C9 -2.151 -2.228 -0.830 -0.001 -0.001 -0.001
C10 -1.815 -3.202 0.105 -0.012 0.006 -0.001
C11 -0.656 -3.063 0.859 -0.006 0.012 -0.014
C12 0.162 -1.952 0.678 -0.008 0.021 -0.025
C13 0.159 1.490 0.376 -0.064 1.133 -1.640
C14 0.736 1.837 1.672 -1.568 -7.585 4.231
O15 2.100 1.827 1.789 0.817 1.709 -0.792
H16 1.077 2.728 -2.544 0.041 -0.008 -0.035
H17 1.691 0.046 -0.014 0.001 -0.020 0.001
H18 -1.596 -0.374 -1.748 -0.008 0.005 -0.006
H19 -3.045 -2.336 -1.427 -0.002 -0.002 0.002
H20 -2.451 -4.065 0.241 0.010 0.005 -0.001
H21 -0.385 -3.817 1.583 0.003 -0.015 0.007
H22 1.069 -1.851 1.259 0.016 0.012 0.016
H23 -0.935 1.465 0.405 0.110 0.037 0.213
H24 0.486 0.756 2.362 0.203 2.636 -1.607
H25 0.195 2.497 2.270 -0.528 1.859 0.423
H26 2.281 2.740 1.553 1.116 0.155 0.001

Bond to hydrogen, length, relaxed length, force on H away from its neighbour:
N3–H16 1.007 1.007 0.032
C6–H17 1.094 1.094 0.005
C8–H18 1.083 1.083 0.009
C9–H19 1.080 1.080 0.001
C10–H20 1.081 1.081 -0.010
C11–H21 1.080 1.080 0.016
C12–H22 1.082 1.082 0.023
C13–H23 1.095 1.095 -0.105
C14–H24 1.307 1.088 -3.068
C14–H25 1.042 1.091 1.694
O15–H26 0.960 0.960 0.357

C=C[C@H](S/C=C/N)[Si](C)(C)C:

Energy above the relaxed shape: 1.780 eV

atom x y z Fx Fy Fz
C1 1.282 -1.150 -2.146 -1.989 2.614 2.158
C2 0.887 -1.096 -0.813 3.555 -3.193 -3.424
C3 0.060 -0.143 -0.217 -2.020 3.311 1.278
S4 0.920 0.761 1.213 -0.417 -0.884 -0.798
C5 2.271 1.462 0.358 -0.811 -4.694 0.161
C6 2.432 2.700 0.360 -0.236 10.045 0.312
N7 3.561 3.482 -0.108 -2.058 0.322 1.384
Si8 -1.589 -0.861 0.413 0.574 0.584 1.455
C9 -2.576 0.490 1.274 1.592 2.031 -0.621
C10 -1.158 -2.228 1.650 1.627 2.845 0.042
C11 -2.500 -1.489 -1.046 4.400 -2.452 0.589
H12 1.015 -0.301 -2.797 -0.092 -0.494 0.274
H13 1.821 -1.903 -2.618 0.961 -1.356 -0.206
H14 1.355 -1.903 -0.206 -0.770 0.584 -0.054
H15 -0.290 0.669 -0.931 0.637 -0.807 0.540
H16 3.035 0.910 -0.118 0.516 -1.292 -0.271
H17 1.656 3.462 0.773 1.154 -1.775 -0.450
H18 3.374 4.425 -0.493 -0.162 -1.314 0.464
H19 4.089 2.937 -0.703 1.604 -0.931 -1.551
H20 -2.749 1.368 0.549 0.208 -1.225 1.012
H21 -2.050 0.927 2.177 -0.545 -0.574 -1.005
H22 -3.522 0.126 1.570 -1.128 -0.393 0.383
H23 -0.669 -2.982 1.118 0.928 -1.413 -0.551
H24 -0.555 -1.885 2.530 0.001 -0.019 -1.116
H25 -1.980 -2.588 2.120 -2.840 -1.396 1.038
H26 -3.339 -1.950 -0.733 -3.088 -1.418 0.841
H27 -1.817 -2.331 -1.449 -1.038 1.262 0.309
H28 -2.656 -0.810 -1.780 -0.563 2.032 -2.194

Bond to hydrogen, length, relaxed length, force on H away from its neighbour:
C1–H12 1.103 1.083 -0.520
C1–H13 1.039 1.080 1.574
C2–H14 1.113 1.085 -0.777
C3–H15 1.137 1.095 -1.112
C5–H16 1.056 1.085 1.171
C6–H17 1.163 1.082 -2.092
N7–H18 1.036 1.005 -1.340
N7–H19 0.964 1.007 2.362
C9–H20 1.152 1.092 -1.602
C9–H21 1.133 1.090 -1.276
C9–H22 1.056 1.091 1.253
C10–H23 1.044 1.090 1.735
C10–H24 1.121 1.090 -0.882
C10–H25 1.013 1.091 3.282
C11–H26 1.007 1.091 3.483
C11–H27 1.157 1.091 -1.639
C11–H28 1.012 1.091 3.041

O=C1N[C@H](S)[C@@H]1[N+](=O)[O-]:

Energy above the relaxed shape: 3.897 eV

atom x y z Fx Fy Fz
O1 -1.959 1.321 1.086 -12.066 5.062 6.316
C2 -1.103 0.840 0.673 16.462 -3.327 -9.322
N3 -0.180 1.431 -0.578 -5.598 1.896 1.541
C4 0.915 0.545 -0.469 -2.316 0.109 2.136
S5 1.252 -0.431 -1.836 2.016 -0.761 -1.321
C6 0.259 -0.057 0.848 -4.041 -1.954 -2.494
N7 -0.242 -1.477 0.611 0.652 -4.313 1.195
O8 -1.150 -1.774 -0.302 3.705 1.263 3.869
O9 0.407 -2.392 1.452 -3.150 3.579 -3.946
H10 -0.604 2.206 -1.197 1.971 -1.904 0.656
H11 1.748 1.016 -0.074 2.286 0.846 0.014
H12 0.063 -0.943 -1.897 -1.116 -0.448 -0.202
H13 0.681 -0.027 1.793 1.197 -0.049 1.556

Bond to hydrogen, length, relaxed length, force on H away from its neighbour:
N3–H10 1.079 1.007 -2.519
C4–H11 1.035 1.089 2.230
S5–H12 1.296 1.339 1.210
C6–H13 1.035 1.083 1.907